## Reaction thermochemistry (calculated, gas phase, 298.15 K, ±0.03 eV)

reaction	type	ΔH (eV)
CCc1ccc(OC)c(C(=O)O)c1 + nitric acid, O[N+](=O)[O-] = CCc1cc(C(=O)O)c(OC)c([N+](=O)[O-])c1 + water, O	nitration of the aromatic ring with nitric acid	-0.987
CCc1ccc(OC)c(C(=O)O)c1 + chlorine, ClCl = CCc1cc(Cl)c(OC)c(C(=O)O)c1 + hydrogen chloride, Cl	chlorination of the aromatic ring	-1.134
NC(=O)N1CCC(Cl)CC1=O = NC(=O)N1CCC=CC1=O + hydrogen chloride, Cl	loss of hydrogen chloride	0.511
NC(=O)N1CCC(Cl)CC1=O + chlorine, ClCl = NC(=O)N1C(=O)CC(Cl)CC1Cl + hydrogen chloride, Cl	chlorination of a saturated carbon	-1.223